# Bond lengths and angles of OCOCBr, computed (gas phase, atoms numbered as in the SMILES, hydrogens last)

bond: length (Å)
O1-C2: 1.395
C2-O3: 1.414
O3-C4: 1.376
C4-Br5: 1.975

angle: value (degrees)
O1-C2-O3: 112.5
C2-O3-C4: 114.0
O3-C4-Br5: 112.4